## Calculated addition of methanol to the carbonyl group with CO by substituent (isolated molecules, 298.15 K, ±0.02 eV)

substituent,molecule,product,reaction enthalpy (eV)
cyano,N#CC(C=O)CCF,COC(O)C(C#N)CCF,-0.620
carbamoyl,NC(=O)C(C=O)CCF,COC(O)C(CCF)C(N)=O,-0.618
mercapto,O=CC(S)CCF,COC(O)C(S)CCF,-0.571
propynyl,CC#CC(C=O)CCF,CC#CC(CCF)C(O)OC,-0.535
cyclobutyl,O=CC(CCF)C1CCC1,COC(O)C(CCF)C1CCC1,-0.519
methyl,CC(C=O)CCF,COC(O)C(C)CCF,-0.499
H,O=CCCCF,COC(O)CCCF,-0.481
dimethylphosphino,CP(C)C(C=O)CCF,COC(O)C(CCF)P(C)C,-0.382